**Conformers of NNC1(C(=O)N[C@H]2C[C@H]3CSCN[C@H]3[C@@H](/C=N/O)C2)CCCCC1 (computed, gas phase, atoms numbered as in the SMILES, hydrogens last, from a machine-learned potential, ±0.4 kJ/mol)**

conformer,shape,ΔE (kJ/mol)
1,H25-N1-N2-C3 -156°; N1-N2-C3-C4 -56°; N2-C3-C4-O5 -34°; C3-C4-N6-C7 -178°; C4-N6-C7-C8 79°,0.00
2,H25-N1-N2-C3 -156°; N1-N2-C3-C4 -57°; N2-C3-C4-O5 -32°; C3-C4-N6-C7 179°; C4-N6-C7-C8 161°,11.76
3,H25-N1-N2-C3 82°; N1-N2-C3-C4 66°; N2-C3-C4-O5 -142°; C3-C4-N6-C7 -171°; C4-N6-C7-C8 82°,16.02
4,H25-N1-N2-C3 -86°; N1-N2-C3-C4 76°; N2-C3-C4-O5 -164°; C3-C4-N6-C7 174°; C4-N6-C7-C8 68°,20.64
5,H25-N1-N2-C3 162°; N1-N2-C3-C4 -72°; N2-C3-C4-O5 151°; C3-C4-N6-C7 180°; C4-N6-C7-C8 -61°,24.52